Proton affinities (calculated, isolated molecules, 298.15 K, from a machine-learned potential, ±2 kJ/mol)

**CS(=O)(=O)c1ccoc1**

ion formed: atom | proton affinity (kJ/mol)
CS(=O)(=[OH+])c1ccoc1: O | 815

**CS(=O)(=O)c1cocc1Br**

CS(=O)(=[OH+])c1cocc1Br: O | 811